## Calculated bond strengths of CC(=O)NC1CC(C(=O)O)C(=O)O1 (isolated molecules, 298.15 K, from a machine-learned potential, ±0.6 kcal/mol)

bond: radicals formed | bond dissociation enthalpy (kcal/mol)
C-C: CC(=O)NC1C[CH]C(=O)O1 + O=[C]O | 87.1
C-H: CC(=O)NC1C[C](C(=O)O)C(=O)O1 + [H] (hydrogen atom) | 90.6
C-C: [CH3] (methyl radical) + O=[C]NC1CC(C(=O)O)C(=O)O1 | 90.8
C-N: C[C]=O (acetyl radical) + [NH]C1CC(C(=O)O)C(=O)O1 | 97.7
C-H: [CH2]C(=O)NC1CC(C(=O)O)C(=O)O1 + [H] (hydrogen atom) | 98.7
C-H: CC(=O)N[C]1CC(C(=O)O)C(=O)O1 + [H] (hydrogen atom) | 98.8
C-N: CC([NH])=O + O=C(O)C1C[CH]OC1=O | 99.0
C-H: CC(=O)NC1[CH]C(C(=O)O)C(=O)O1 + [H] (hydrogen atom) | 100.7
N-H: CC(=O)[N]C1CC(C(=O)O)C(=O)O1 + [H] (hydrogen atom) | 109.0
C-O: CC(=O)NC1CC([C]=O)C(=O)O1 + [OH] (hydroxyl radical) | 111.8
O-H: CC(=O)NC1CC(C([O])=O)C(=O)O1 + [H] (hydrogen atom) | 112.4